Enthalpies of homolysis of NC(O)C(=O)NCBr, calculated (gas phase, 298.15 K, machine-learned potential, ±1.9 kJ/mol):

bond	radicals formed	enthalpy of homolysis (kJ/mol)
N-H	NC(O)C(=O)[N]CBr + [H]	472.5
O-H	NC([O])C(=O)NCBr + [H]	463.9
N-H	[NH]C(O)C(=O)NCBr + [H]	430.5
C-N	NC(O)[C]=O + [NH]CBr	430.3
C-N	[NH]C(=O)C(N)O + [CH2]Br	417.0
C-H	NC(O)C(=O)N[CH]Br + [H]	401.6
C-O	N[CH]C(=O)NCBr + [OH]	372.7
C-C	N[CH]O + O=[C]NCBr	371.9
C-H	N[C](O)C(=O)NCBr + [H]	349.6
C-N	[NH2] + O=C([CH]O)NCBr	332.9
C-Br	[CH2]NC(=O)C(N)O + [Br]	267.3